# Calculated interaction energies of [C-]#[N+]CC=O and c1cnc[nH]1, C···N (gas phase, molecules kept rigid in the shapes that they have in contact, zero with the same shapes far apart, from a machine-learned potential, ±0.1 kcal/mol)

distance (Å): interaction energy (kcal/mol)
2.27: -5.4
2.47: -8.1
2.67: -8.8
2.87: -8.4
3.07: -7.5
3.37: -6.0
3.67: -4.6
4.17: -2.9
4.67: -1.8
5.67: -0.7
6.67: -0.3
8.67: -0.1